Computed proton affinities of Nc1ccc2cccc(C=O)c2c1 (gas phase, 298.15 K, ±0.6 kcal/mol)

ion formed,atom,proton affinity (kcal/mol)
Nc1ccc2cccc(C=[OH+])c2c1,O,214.9
[NH3+]c1ccc2cccc(C=O)c2c1,N,211.7